**Computed reaction energies (gas phase, 298.15 K, ±3 kJ/mol)**

reaction: type | ΔH (kJ/mol)
- CN(C=O)CS(C)(=O)=O + OO → CN(CS(C)(=O)=O)C(=O)O + O: oxidation of the C(=O)-H group with hydrogen peroxide | -341.4
- CN(C=O)CS(C)(=O)=O + ClCl → CN(C=O)CS(=O)(=O)CCl + Cl: chlorination of a saturated carbon | -92.6
- CN(C=O)CS(C)(=O)=O + ClCl → CN(C=O)C(Cl)S(C)(=O)=O + Cl: chlorination of a saturated carbon | -98.4
- CN(C=O)CS(C)(=O)=O + O → CNCS(C)(=O)=O + O=CO: hydrolysis of the C(=O)-N bond | 36.6